# Reaction energies, computed (gas phase, 298.15 K, ±0.014 to 0.03 eV)

| reaction | type | ΔH (eV) |
| --- | --- | --- |
| C#CCC(CCl)N=O -> C#CCC(=C)N=O + Cl | loss of hydrogen chloride | 0.418 |
| C#CCC(CCl)N=O + [H][H] -> C=CCC(CCl)N=O | hydrogenation of the C#C bond to C=C | -1.735 |
| C#CCC(CCl)N=O + ClCl -> C#CCC(Cl)(CCl)N=O + Cl | chlorination of a saturated carbon | -1.224 |
| C#CCC(CCl)N=O + ClCl -> C#CCC(N=O)C(Cl)Cl + Cl | chlorination of a saturated carbon | -1.052 |
| C#CCC(CCl)N=O + C -> C#CC + CC(CCl)N=O | exchange of groups with methane | 0.069 |
| C#CCC(CCl)N=O + O -> C#CCC(CO)N=O + Cl | exchange of chlorine for hydroxyl | 0.241 |
| C#CCC(CCl)N=O + C -> C#CCC(C)N=O + CCl | exchange of groups with methane | 0.129 |
| O=C(S)CC(=O)CCl + ClCl -> O=C(S)CC(=O)C(Cl)Cl + Cl | chlorination of a saturated carbon | -1.014 |
| O=C(S)CC(=O)CCl + [H][H] -> O=C(S)CC(O)CCl | hydrogenation of the C=O bond | -0.843 |
| O=C(S)CC(=O)CCl + O -> O=C(S)CC(O)(O)CCl | hydration of the carbonyl group | -0.435 |
| O=C(S)CC(=O)CCl + C#N -> N#CC(O)(CCl)CC(=O)S | addition of hydrogen cyanide to the carbonyl group | -0.554 |
| O=C(S)CC(=O)CCl + CO -> COC(O)(CCl)CC(=O)S | addition of methanol to the carbonyl group | -0.559 |
| O=C(S)CC(=O)CCl + NO -> O=C(S)CC(CCl)=NO + O | oxime formation | -0.556 |
| O=C(S)CC(=O)CCl + C -> CCC(=O)S + O=CCCl | exchange of groups with methane | 0.328 |
| O=C(S)CC(=O)CCl + ClCl -> O=C(S)C(Cl)C(=O)CCl + Cl | chlorination of a saturated carbon | -0.960 |
| CC(C)CSCC(C)C + OO -> CC(C)CS(=O)CC(C)C + O | oxidation of the sulfur atom with hydrogen peroxide | -2.250 |
| CC(C)CSCC(C)C + ClCl -> CC(C)CSCC(C)(C)Cl + Cl | chlorination of a saturated carbon | -1.440 |
| CC(C)CSCC(C)C + C -> CC + CCCSCC(C)C | exchange of groups with methane | 0.201 |
| CC(C)CSCC(C)C + C -> CCC + CCSCC(C)C | exchange of groups with methane | 0.209 |
| CC(C)CSCC(C)C + ClCl -> CC(C)CSC(Cl)C(C)C + Cl | chlorination of a saturated carbon | -1.314 |
| ONCc1ccccn1 + O[N+](=O)[O-] -> O=[N+]([O-])c1cccnc1CNO + O | nitration of the aromatic ring with nitric acid | -1.133 |
| ONCc1ccccn1 + ClCl -> ONCc1cccc(Cl)n1 + Cl | chlorination of the aromatic ring | -1.342 |
| ONCc1ccccn1 + O[N+](=O)[O-] -> O=[N+]([O-])c1cccc(CNO)n1 + O | nitration of the aromatic ring with nitric acid | -1.261 |
| ONCc1ccccn1 + ClCl -> ONCc1cc(Cl)ccn1 + Cl | chlorination of the aromatic ring | -1.274 |
| ONCc1ccccn1 + ClCl -> ONC(Cl)c1ccccn1 + Cl | chlorination of a saturated carbon | -1.377 |
| O=C(O)N1CC1Cl + CN -> CNC(=O)N1CC1Cl + O | condensation of the acid with methylamine | -0.411 |
| O=C(O)N1CC1Cl + O -> O=C(O)N1CC1O + Cl | exchange of chlorine for hydroxyl | 0.122 |
| O=C(O)N1CC1Cl + ClCl -> O=C(O)N1C(Cl)C1Cl + Cl | chlorination of a saturated carbon | -0.987 |
| O=C(O)N1CC1Cl + ClCl -> O=C(O)N1CC1(Cl)Cl + Cl | chlorination of a saturated carbon | -1.069 |
| O=C(O)N1CC1Cl -> O=C(O)N1C=C1 + Cl | loss of hydrogen chloride | 2.282 |
| O=C(O)N1CC1Cl + CO -> COC(=O)N1CC1Cl + O | esterification with methanol | -0.218 |
| OCC(Cl)CO + O -> OCC(O)CO + Cl | exchange of chlorine for hydroxyl | 0.149 |
| OCC(Cl)CO -> C=C(Cl)CO + O | loss of water | 0.455 |
| OCC(Cl)CO + ClCl -> OCC(Cl)(Cl)CO + Cl | chlorination of a saturated carbon | -1.219 |
| OCC(Cl)CO -> OC=CCO + Cl | loss of hydrogen chloride | 0.495 |
| OCC(Cl)CO -> O=CC(Cl)CO + [H][H] | loss of hydrogen from the alcohol | 0.864 |
| OCC(Cl)CO + C -> CC(Cl)CO + CO | exchange of groups with methane | 0.229 |
| OCC(Cl)CO + ClCl -> OCC(Cl)C(O)Cl + Cl | chlorination of a saturated carbon | -1.386 |
| OCC(Cl)CO + C -> CCO + OCCCl | exchange of groups with methane | 0.252 |
| [O-][O+]=CC(F)F + C -> C=[O+][O-] + CC(F)F | exchange of groups with methane | -0.074 |
| [O-][O+]=CC(F)F + ClCl -> [O-][O+]=CC(F)(F)Cl + Cl | chlorination of a saturated carbon | -1.100 |
| [O-][O+]=CC(F)F + C -> CC=[O+][O-] + FCF | exchange of groups with methane | -0.215 |
| C1=CC1 + [H][H] -> C1CC1 | hydrogenation of the C=C bond | -2.371 |
| C1=CC1 + Cl -> ClC1CC1 | addition of hydrogen chloride to the C=C bond | -1.681 |
| C1=CC1 + O -> OC1CC1 | addition of water to the C=C bond | -1.479 |
| C1=CC1 + Br -> BrC1CC1 | addition of hydrogen bromide to the C=C bond | -1.753 |
| C1=CC1 + BrBr -> BrC1CC1Br | addition of bromine to the C=C bond | -2.150 |
| C1=CC1 + ClCl -> ClC1C=C1 + Cl | chlorination of a saturated carbon | -1.449 |
| C=CC=CC(C=O)CO + [H][H] -> C=CCCC(C=O)CO | hydrogenation of the C=C bond | -1.125 |
| C=CC=CC(C=O)CO + C#N -> C=CC=CC(CO)C(O)C#N | addition of hydrogen cyanide to the carbonyl group | -0.650 |
| C=CC=CC(C=O)CO + BrBr -> O=CC(C=CC(Br)CBr)CO | addition of bromine to the C=C bond | -1.148 |
| C=CC=CC(C=O)CO + ClCl -> C=CC=CC(Cl)(C=O)CO + Cl | chlorination of a saturated carbon | -1.350 |
| C=CC=CC(C=O)CO + Br -> CC(Br)C=CC(C=O)CO | addition of hydrogen bromide to the C=C bond | -0.713 |
| C=CC=CC(C=O)CO + CO -> C=CC=CC(CO)C(O)OC | addition of methanol to the carbonyl group | -0.590 |
| C=CC=CC(C=O)CO + O -> C=CC(O)CC(C=O)CO | addition of water to the C=C bond | -0.348 |
| C=CC=CC(C=O)CO + Cl -> C=CCC(Cl)C(C=O)CO | addition of hydrogen chloride to the C=C bond | -0.452 |
| CC1CCCO1 + ClCl -> CC1CCC(Cl)O1 + Cl | chlorination of a saturated carbon | -1.550 |
| CC1CCCO1 + ClCl -> CC1CC(Cl)CO1 + Cl | chlorination of a saturated carbon | -1.312 |
| CON1CCC(S)C1 + ClCl -> CON1CC(S)CC1Cl + Cl | chlorination of a saturated carbon | -1.399 |
| CON1CCC(S)C1 + ClCl -> CON1CCC(S)C1Cl + Cl | chlorination of a saturated carbon | -1.385 |
| CSN1CC1C1CC1 + ClCl -> CSN1CC1C1CC1Cl + Cl | chlorination of a saturated carbon | -1.237 |
| CSN1CC1C1CC1 + [H][H] -> CSN1CC1C(C)C | opening of the three-membered ring with hydrogen | -1.645 |
| CSN1CC1C1CC1 + ClCl -> ClCSN1CC1C1CC1 + Cl | chlorination of a saturated carbon | -1.205 |
| CSN1CC1C1CC1 + [H][H] -> CCCC1CN1SC | opening of the three-membered ring with hydrogen | -1.566 |